Bonds broken and formed, calculated (isolated molecules, 298.15 K, bond dissociation enthalpies in kcal/mol, machine-learned potential, ±0.5 kcal/mol)

CN(C)C(O)(O)CC1CO1 + Br (hydrogen bromide) → CN(C)C(O)(O)CBr + C1CO1 (ethylene oxide); broken C-C in CN(C)C(O)(O)CC1CO1 99.2, Br-H in Br (hydrogen bromide) 87.2; formed C-Br in CN(C)C(O)(O)CBr 71.2, C-H in C1CO1 (ethylene oxide) 103.9; ΔH 186.4 - 175.1 = 11.3 kcal/mol